## Bond strengths, computed (gas phase, 298.15 K, ±0.03 eV)

### CSc1cccc(C(=O)OCC2CC2)c1

bond: radicals formed | bond dissociation enthalpy (eV)
C-S: [CH3] (methyl radical) + O=C(OCC1CC1)c1cccc([S])c1 | 2.955
C-S: C[S] + O=C(OCC1CC1)c1c[c]ccc1 | 3.765
C-C: CSc1c[c]ccc1 + O=[C]OCC1CC1 | 4.656
C-O: CSc1cccc([C]=O)c1 + [O]CC1CC1 | 4.346
C-O: CSc1cccc(C([O])=O)c1 + [CH2]C1CC1 | 3.779
C-C: [CH2]OC(=O)c1cccc(SC)c1 + [CH]1CC1 | 4.278
C-H: [CH2]Sc1cccc(C(=O)OCC2CC2)c1 + [H] (hydrogen atom) | 4.097
C-H: CSc1[c]ccc(C(=O)OCC2CC2)c1 + [H] (hydrogen atom) | 4.915
C-H: CSc1c[c]cc(C(=O)OCC2CC2)c1 + [H] (hydrogen atom) | 4.892
C-H: CSc1cc[c]c(C(=O)OCC2CC2)c1 + [H] (hydrogen atom) | 4.960
C-H: CSc1cccc(C(=O)O[CH]C2CC2)c1 + [H] (hydrogen atom) | 4.155
C-H: CSc1cccc(C(=O)OC[C]2CC2)c1 + [H] (hydrogen atom) | 4.670
C-H: CSc1cccc(C(=O)OCC2[CH]C2)c1 + [H] (hydrogen atom) | 4.723
C-H: CSc1[c]c(C(=O)OCC2CC2)ccc1 + [H] (hydrogen atom) | 4.950

### CSc1cccc(C(=O)OCF)c1

C-S: [CH3] (methyl radical) + O=C(OCF)c1cccc([S])c1 | 2.979
C-S: C[S] + O=C(OCF)c1c[c]ccc1 | 3.773
C-C: CSc1c[c]ccc1 + O=[C]OCF | 4.677
C-O: CSc1cccc([C]=O)c1 + [O]CF | 4.111
C-O: CSc1cccc(C([O])=O)c1 + [CH2]F | 4.068
C-F: [CH2]OC(=O)c1cccc(SC)c1 + [F] (fluorine atom) | 4.968
C-H: [CH2]Sc1cccc(C(=O)OCF)c1 + [H] (hydrogen atom) | 4.101
C-H: CSc1[c]ccc(C(=O)OCF)c1 + [H] (hydrogen atom) | 4.920
C-H: CSc1c[c]cc(C(=O)OCF)c1 + [H] (hydrogen atom) | 4.902
C-H: CSc1cc[c]c(C(=O)OCF)c1 + [H] (hydrogen atom) | 4.965
C-H: CSc1cccc(C(=O)O[CH]F)c1 + [H] (hydrogen atom) | 4.390
C-H: CSc1[c]c(C(=O)OCF)ccc1 + [H] (hydrogen atom) | 4.917

### CSc1cccc(C(=O)OCN(C)C)c1

C-S: [CH3] (methyl radical) + CN(C)COC(=O)c1cccc([S])c1 | 2.953
C-S: C[S] + CN(C)COC(=O)c1c[c]ccc1 | 3.765
C-C: CSc1c[c]ccc1 + CN(C)CO[C]=O | 4.595
C-O: CSc1cccc([C]=O)c1 + CN(C)C[O] | 4.355
C-O: CSc1cccc(C([O])=O)c1 + [CH2]N(C)C | 3.722
C-N: [CH2]OC(=O)c1cccc(SC)c1 + C[N]C | 3.630
C-N: C[N]COC(=O)c1cccc(SC)c1 + [CH3] (methyl radical) | 3.567
C-H: [CH2]Sc1cccc(C(=O)OCN(C)C)c1 + [H] (hydrogen atom) | 4.095
C-H: CSc1[c]ccc(C(=O)OCN(C)C)c1 + [H] (hydrogen atom) | 4.915
C-H: CSc1c[c]cc(C(=O)OCN(C)C)c1 + [H] (hydrogen atom) | 4.893
C-H: CSc1cc[c]c(C(=O)OCN(C)C)c1 + [H] (hydrogen atom) | 4.960
C-H: CSc1cccc(C(=O)O[CH]N(C)C)c1 + [H] (hydrogen atom) | 4.161
C-H: [CH2]N(C)COC(=O)c1cccc(SC)c1 + [H] (hydrogen atom) | 4.082
C-H: CSc1[c]c(C(=O)OCN(C)C)ccc1 + [H] (hydrogen atom) | 4.950

### CSc1cccc(C(=O)OCN)c1

C-S: [CH3] (methyl radical) + NCOC(=O)c1cccc([S])c1 | 2.956
C-S: C[S] + NCOC(=O)c1c[c]ccc1 | 3.703
C-C: CSc1c[c]ccc1 + NCO[C]=O | 4.615
C-O: CSc1cccc([C]=O)c1 + NC[O] | 4.323
C-O: CSc1cccc(C([O])=O)c1 + [CH2]N | 3.788
C-N: [CH2]OC(=O)c1cccc(SC)c1 + [NH2] (amino radical) | 3.919
C-H: [CH2]Sc1cccc(C(=O)OCN)c1 + [H] (hydrogen atom) | 4.097
C-H: CSc1[c]ccc(C(=O)OCN)c1 + [H] (hydrogen atom) | 4.887
C-H: CSc1c[c]cc(C(=O)OCN)c1 + [H] (hydrogen atom) | 4.892
C-H: CSc1cc[c]c(C(=O)OCN)c1 + [H] (hydrogen atom) | 4.957
C-H: CSc1cccc(C(=O)O[CH]N)c1 + [H] (hydrogen atom) | 4.195
N-H: CSc1cccc(C(=O)OC[NH])c1 + [H] (hydrogen atom) | 4.484
C-H: CSc1[c]c(C(=O)OCN)ccc1 + [H] (hydrogen atom) | 4.954

### CSc1cccc(C(=O)OCNC(C)=O)c1

C-S: [CH3] (methyl radical) + CC(=O)NCOC(=O)c1cccc([S])c1 | 2.976
C-S: C[S] + CC(=O)NCOC(=O)c1c[c]ccc1 | 3.769
C-C: CSc1c[c]ccc1 + CC(=O)NCO[C]=O | 4.711
C-O: CSc1cccc([C]=O)c1 + CC(=O)NC[O] | 4.405
C-O: CSc1cccc(C([O])=O)c1 + [CH2]NC(C)=O | 3.770
C-N: [CH2]OC(=O)c1cccc(SC)c1 + CC([NH])=O | 4.293
C-N: CSc1cccc(C(=O)OC[NH])c1 + C[C]=O (acetyl radical) | 4.271
C-C: CSc1cccc(C(=O)OCN[C]=O)c1 + [CH3] (methyl radical) | 3.875
C-H: [CH2]Sc1cccc(C(=O)OCNC(C)=O)c1 + [H] (hydrogen atom) | 4.095
C-H: CSc1[c]ccc(C(=O)OCNC(C)=O)c1 + [H] (hydrogen atom) | 4.917
C-H: CSc1c[c]cc(C(=O)OCNC(C)=O)c1 + [H] (hydrogen atom) | 4.897
C-H: CSc1cc[c]c(C(=O)OCNC(C)=O)c1 + [H] (hydrogen atom) | 4.976
C-H: CSc1cccc(C(=O)O[CH]NC(C)=O)c1 + [H] (hydrogen atom) | 4.252
N-H: CSc1cccc(C(=O)OC[N]C(C)=O)c1 + [H] (hydrogen atom) | 4.804
C-H: [CH2]C(=O)NCOC(=O)c1cccc(SC)c1 + [H] (hydrogen atom) | 4.267
C-H: CSc1[c]c(C(=O)OCNC(C)=O)ccc1 + [H] (hydrogen atom) | 4.915

### CSc1cccc(C(=O)OCO)c1

C-S: [CH3] (methyl radical) + O=C(OCO)c1cccc([S])c1 | 2.974
C-S: C[S] + O=C(OCO)c1c[c]ccc1 | 3.769
C-C: CSc1c[c]ccc1 + O=[C]OCO | 4.717
C-O: CSc1cccc([C]=O)c1 + [O]CO | 4.314
C-O: CSc1cccc(C([O])=O)c1 + [CH2]O | 4.039
C-O: [CH2]OC(=O)c1cccc(SC)c1 + [OH] (hydroxyl radical) | 4.355
C-H: [CH2]Sc1cccc(C(=O)OCO)c1 + [H] (hydrogen atom) | 4.099
C-H: CSc1[c]ccc(C(=O)OCO)c1 + [H] (hydrogen atom) | 4.918
C-H: CSc1c[c]cc(C(=O)OCO)c1 + [H] (hydrogen atom) | 4.900
C-H: CSc1cc[c]c(C(=O)OCO)c1 + [H] (hydrogen atom) | 4.968
C-H: CSc1cccc(C(=O)O[CH]O)c1 + [H] (hydrogen atom) | 4.245
O-H: CSc1cccc(C(=O)OC[O])c1 + [H] (hydrogen atom) | 4.665
C-H: CSc1[c]c(C(=O)OCO)ccc1 + [H] (hydrogen atom) | 4.917